# Calculated reaction energies (gas phase, 298.15 K, ±2 kJ/mol)

reaction	ΔH (kJ/mol)	Gibbs energy of reaction (kJ/mol)
CO[SiH2]C=O + O -> CO[SiH2]C(O)O	-37.8	9.9
CO[SiH2]C=O + [H][H] -> CO[SiH2]CO	-97.1	-61.0
CO[SiH2]C=O + CO -> CO[SiH2]C(O)OC	-59.3	-7.0
CO[SiH2]C=O + NO -> CO[SiH2]C=NO + O	-89.5	-83.2
CO[SiH2]C=O + C#N -> CO[SiH2]C(O)C#N	-81.5	-35.7
CO[SiH2]C=O + OO -> CO[SiH2]C(=O)O + O	-384.8	-378.6
CO[SiH2]C=O + CN -> CN=C[SiH2]OC + O	-41.9	-36.7
CO[SiH2]C=O + ClCl -> O=C[SiH2]OCCl + Cl	-131.3	-126.3